## Bonds broken and formed, computed (isolated molecules, 298.15 K, bond dissociation enthalpies in kJ/mol, ±1.8 kJ/mol)

C=CCOC=O + methane (C) → CC=CCOC=O + hydrogen ([H][H]): ΔH 40.4 kJ/mol
  broken: C-H in C=CCOC=O 465.9, C-H in methane (C) 438.0
  formed: C-C in CC=CCOC=O 428.1, H-H in hydrogen ([H][H]) 435.4